Conformers of CC(=O)N[C@@H]1CCC[C@@H]2[C@@H](S)SC[C@@]21C(F)(F)F (computed, isolated molecules, atoms numbered as in the SMILES, hydrogens last, ±0.1 kcal/mol):

conformer: shape, energy above the lowest (kcal/mol)
- 1: C1-C2-N4-C5 -171°; C2-N4-C5-C6 -78°; C9-C10-S11-H32 62°; C13-C14-C15-F16 -64°, 0.00
- 2: C1-C2-N4-C5 -180°; C2-N4-C5-C6 -120°; C9-C10-S11-H32 61°; C13-C14-C15-F16 176°, 0.30
- 3: C1-C2-N4-C5 179°; C2-N4-C5-C6 34°; C9-C10-S11-H32 62°; C13-C14-C15-F16 54°, 0.74
- 4: C1-C2-N4-C5 172°; C2-N4-C5-C6 -93°; C9-C10-S11-H32 65°; C13-C14-C15-F16 -60°, 0.98
- 5: C1-C2-N4-C5 -172°; C2-N4-C5-C6 -78°; C9-C10-S11-H32 -105°; C13-C14-C15-F16 56°, 1.70